A distorted molecule: calculated positions (Å) and forces (eV/Å, ±0.009); atoms in the order of the SMILES, hydrogens last

C[Si](C)(C)/C=C\C[Si](C)(C)C

Energy above the relaxed shape: 10.92 eV

atom x y z Fx Fy Fz
C1 -1.19 3.23 -0.13 3.27 -7.44 3.55
Si2 -0.03 2.08 -1.21 -5.16 -0.41 2.95
C3 -1.08 0.80 -2.07 2.41 -6.23 1.41
C4 0.58 3.11 -2.41 4.25 6.20 -2.33
C5 1.30 1.49 -0.30 8.27 -4.65 7.84
C6 1.40 0.52 1.02 -16.50 8.18 -12.15
C7 -0.02 -0.22 1.24 2.07 1.19 3.56
Si8 0.09 -2.10 1.15 -0.13 2.62 1.29
C9 0.23 -2.43 -0.55 -0.28 -0.02 -5.69
C10 1.64 -2.55 2.11 -0.99 -4.79 -6.31
C11 -1.55 -2.75 1.64 4.16 6.13 -0.24
H12 -1.88 2.74 0.69 2.11 -0.11 -0.53
H13 -1.98 3.36 -0.60 -6.81 2.75 -5.59
H14 -0.75 3.98 0.33 2.00 3.95 1.69
H15 -0.32 -0.05 -2.72 -2.11 2.79 1.60
H16 -1.77 -0.01 -1.50 1.71 2.05 -0.61
H17 -1.74 1.23 -2.70 -1.98 1.54 -2.60
H18 -0.07 3.68 -3.08 -0.26 0.09 0.56
H19 1.23 2.65 -3.10 0.87 -0.92 -0.66
H20 1.49 4.05 -1.90 -3.00 -2.72 -1.28
H21 2.50 1.79 -0.39 -3.32 -0.21 -0.52
H22 2.10 0.12 1.35 11.67 -5.64 5.31
H23 -0.93 0.16 0.76 0.70 0.41 -0.10
H24 -0.12 0.00 2.40 -0.46 -0.56 -1.76
H25 -0.64 -1.99 -1.32 2.19 -0.90 2.29
H26 0.35 -3.44 -0.89 -0.68 -1.11 0.33
H27 1.20 -2.14 -1.00 -0.30 0.95 0.28
H28 2.61 -2.42 1.54 -1.18 0.08 1.20
H29 1.33 -3.78 1.94 1.36 2.66 0.71
H30 1.53 -2.43 3.08 0.31 0.87 4.53
H31 -1.65 -3.65 1.49 -0.74 -9.67 -1.57
H32 -1.74 -2.58 2.58 -0.55 0.64 5.41
H33 -2.36 -2.33 1.25 -2.89 2.28 -2.57